**Enthalpies of homolysis (calculated, gas phase, 298.15 K, ±2 kJ/mol)**

CC(=O)Oc1cccnc1CC(=O)O:

{"bond": "C-C", "radicals_formed": "methyl radical ([CH3]) + O=[C]Oc1cccnc1CC(=O)O", "enthalpy_of_homolysis_kj_per_mol": 399}
{"bond": "C-O", "radicals_formed": "acetyl radical (C[C]=O) + [O]c1cccnc1CC(=O)O", "enthalpy_of_homolysis_kj_per_mol": 321}
{"bond": "C-O", "radicals_formed": "CC([O])=O + O=C(O)Cc1[c]cccn1", "enthalpy_of_homolysis_kj_per_mol": 421}
{"bond": "C-C", "radicals_formed": "CC(=O)Oc1[c]nccc1 + [CH2]C(=O)O", "enthalpy_of_homolysis_kj_per_mol": 407}
{"bond": "C-C", "radicals_formed": "[CH2]c1ncccc1OC(C)=O + O=[C]O", "enthalpy_of_homolysis_kj_per_mol": 345}
{"bond": "C-O", "radicals_formed": "CC(=O)Oc1cccnc1C[C]=O + hydroxyl radical ([OH])", "enthalpy_of_homolysis_kj_per_mol": 460}
{"bond": "C-H", "radicals_formed": "[CH2]C(=O)Oc1cccnc1CC(=O)O + hydrogen atom ([H])", "enthalpy_of_homolysis_kj_per_mol": 415}
{"bond": "C-H", "radicals_formed": "CC(=O)Oc1[c]ccnc1CC(=O)O + hydrogen atom ([H])", "enthalpy_of_homolysis_kj_per_mol": 479}
{"bond": "C-H", "radicals_formed": "CC(=O)Oc1c[c]cnc1CC(=O)O + hydrogen atom ([H])", "enthalpy_of_homolysis_kj_per_mol": 476}
{"bond": "C-H", "radicals_formed": "CC(=O)Oc1cc[c]nc1CC(=O)O + hydrogen atom ([H])", "enthalpy_of_homolysis_kj_per_mol": 453}
{"bond": "C-H", "radicals_formed": "CC(=O)Oc1cccnc1[CH]C(=O)O + hydrogen atom ([H])", "enthalpy_of_homolysis_kj_per_mol": 362}
{"bond": "O-H", "radicals_formed": "CC(=O)Oc1cccnc1CC([O])=O + hydrogen atom ([H])", "enthalpy_of_homolysis_kj_per_mol": 458}

CC(=O)Oc1cccnc1F:

{"bond": "C-C", "radicals_formed": "methyl radical ([CH3]) + O=[C]Oc1cccnc1F", "enthalpy_of_homolysis_kj_per_mol": 400}
{"bond": "C-O", "radicals_formed": "acetyl radical (C[C]=O) + [O]c1cccnc1F", "enthalpy_of_homolysis_kj_per_mol": 319}
{"bond": "C-O", "radicals_formed": "CC([O])=O + Fc1[c]cccn1", "enthalpy_of_homolysis_kj_per_mol": 416}
{"bond": "C-F", "radicals_formed": "CC(=O)Oc1[c]nccc1 + fluorine atom ([F])", "enthalpy_of_homolysis_kj_per_mol": 524}
{"bond": "C-H", "radicals_formed": "[CH2]C(=O)Oc1cccnc1F + hydrogen atom ([H])", "enthalpy_of_homolysis_kj_per_mol": 413}
{"bond": "C-H", "radicals_formed": "CC(=O)Oc1[c]ccnc1F + hydrogen atom ([H])", "enthalpy_of_homolysis_kj_per_mol": 481}
{"bond": "C-H", "radicals_formed": "CC(=O)Oc1c[c]cnc1F + hydrogen atom ([H])", "enthalpy_of_homolysis_kj_per_mol": 480}
{"bond": "C-H", "radicals_formed": "CC(=O)Oc1cc[c]nc1F + hydrogen atom ([H])", "enthalpy_of_homolysis_kj_per_mol": 459}

CC(=O)Oc1cccnc1N=[N+]=[N-]:

{"bond": "C-C", "radicals_formed": "methyl radical ([CH3]) + [N-]=[N+]=Nc1ncccc1O[C]=O", "enthalpy_of_homolysis_kj_per_mol": 398}
{"bond": "C-O", "radicals_formed": "acetyl radical (C[C]=O) + [N-]=[N+]=Nc1ncccc1[O]", "enthalpy_of_homolysis_kj_per_mol": 313}
{"bond": "C-O", "radicals_formed": "CC([O])=O + [N-]=[N+]=Nc1[c]cccn1", "enthalpy_of_homolysis_kj_per_mol": 420}
{"bond": "C-N", "radicals_formed": "CC(=O)Oc1[c]nccc1 + [N]=[N+]=[N-]", "enthalpy_of_homolysis_kj_per_mol": 370}
{"bond": "C-H", "radicals_formed": "[CH2]C(=O)Oc1cccnc1N=[N+]=[N-] + hydrogen atom ([H])", "enthalpy_of_homolysis_kj_per_mol": 413}
{"bond": "C-H", "radicals_formed": "CC(=O)Oc1[c]ccnc1N=[N+]=[N-] + hydrogen atom ([H])", "enthalpy_of_homolysis_kj_per_mol": 480}
{"bond": "C-H", "radicals_formed": "CC(=O)Oc1c[c]cnc1N=[N+]=[N-] + hydrogen atom ([H])", "enthalpy_of_homolysis_kj_per_mol": 479}
{"bond": "C-H", "radicals_formed": "CC(=O)Oc1cc[c]nc1N=[N+]=[N-] + hydrogen atom ([H])", "enthalpy_of_homolysis_kj_per_mol": 457}

CC(=O)Oc1cccnc1ON=O:

{"bond": "C-C", "radicals_formed": "methyl radical ([CH3]) + O=[C]Oc1cccnc1ON=O", "enthalpy_of_homolysis_kj_per_mol": 400}
{"bond": "C-O", "radicals_formed": "acetyl radical (C[C]=O) + [O]c1cccnc1ON=O", "enthalpy_of_homolysis_kj_per_mol": 319}
{"bond": "C-O", "radicals_formed": "CC([O])=O + O=NOc1[c]cccn1", "enthalpy_of_homolysis_kj_per_mol": 422}
{"bond": "C-O", "radicals_formed": "CC(=O)Oc1[c]nccc1 + [O]N=O", "enthalpy_of_homolysis_kj_per_mol": 302}
{"bond": "N-O", "radicals_formed": "CC(=O)Oc1cccnc1[O] + [N]=O", "enthalpy_of_homolysis_kj_per_mol": 93}
{"bond": "C-H", "radicals_formed": "[CH2]C(=O)Oc1cccnc1ON=O + hydrogen atom ([H])", "enthalpy_of_homolysis_kj_per_mol": 417}
{"bond": "C-H", "radicals_formed": "CC(=O)Oc1[c]ccnc1ON=O + hydrogen atom ([H])", "enthalpy_of_homolysis_kj_per_mol": 479}
{"bond": "C-H", "radicals_formed": "CC(=O)Oc1c[c]cnc1ON=O + hydrogen atom ([H])", "enthalpy_of_homolysis_kj_per_mol": 478}
{"bond": "C-H", "radicals_formed": "CC(=O)Oc1cc[c]nc1ON=O + hydrogen atom ([H])", "enthalpy_of_homolysis_kj_per_mol": 456}

CC(=O)Oc1cccnc1OO:

{"bond": "C-C", "radicals_formed": "methyl radical ([CH3]) + O=[C]Oc1cccnc1OO", "enthalpy_of_homolysis_kj_per_mol": 400}
{"bond": "C-O", "radicals_formed": "acetyl radical (C[C]=O) + [O]c1cccnc1OO", "enthalpy_of_homolysis_kj_per_mol": 310}
{"bond": "C-O", "radicals_formed": "CC([O])=O + OOc1[c]cccn1", "enthalpy_of_homolysis_kj_per_mol": 419}
{"bond": "C-O", "radicals_formed": "CC(=O)Oc1[c]nccc1 + [O]O", "enthalpy_of_homolysis_kj_per_mol": 357}
{"bond": "O-O", "radicals_formed": "CC(=O)Oc1cccnc1[O] + hydroxyl radical ([OH])", "enthalpy_of_homolysis_kj_per_mol": 118}
{"bond": "C-H", "radicals_formed": "[CH2]C(=O)Oc1cccnc1OO + hydrogen atom ([H])", "enthalpy_of_homolysis_kj_per_mol": 413}
{"bond": "C-H", "radicals_formed": "CC(=O)Oc1[c]ccnc1OO + hydrogen atom ([H])", "enthalpy_of_homolysis_kj_per_mol": 481}
{"bond": "C-H", "radicals_formed": "CC(=O)Oc1c[c]cnc1OO + hydrogen atom ([H])", "enthalpy_of_homolysis_kj_per_mol": 482}
{"bond": "C-H", "radicals_formed": "CC(=O)Oc1cc[c]nc1OO + hydrogen atom ([H])", "enthalpy_of_homolysis_kj_per_mol": 463}
{"bond": "O-H", "radicals_formed": "CC(=O)Oc1cccnc1O[O] + hydrogen atom ([H])", "enthalpy_of_homolysis_kj_per_mol": 393}

CC(=O)Oc1cccnc1P(C)(C)=O:

{"bond": "C-C", "radicals_formed": "methyl radical ([CH3]) + CP(C)(=O)c1ncccc1O[C]=O", "enthalpy_of_homolysis_kj_per_mol": 415}
{"bond": "C-O", "radicals_formed": "acetyl radical (C[C]=O) + CP(C)(=O)c1ncccc1[O]", "enthalpy_of_homolysis_kj_per_mol": 348}
{"bond": "C-O", "radicals_formed": "CC([O])=O + CP(C)(=O)c1[c]cccn1", "enthalpy_of_homolysis_kj_per_mol": 434}
{"bond": "C-P", "radicals_formed": "CC(=O)Oc1[c]nccc1 + C[P](C)=O", "enthalpy_of_homolysis_kj_per_mol": 400}
{"bond": "C-P", "radicals_formed": "CC(=O)Oc1cccnc1[P](C)=O + methyl radical ([CH3])", "enthalpy_of_homolysis_kj_per_mol": 363}
{"bond": "C-H", "radicals_formed": "[CH2]C(=O)Oc1cccnc1P(C)(C)=O + hydrogen atom ([H])", "enthalpy_of_homolysis_kj_per_mol": 418}
{"bond": "C-H", "radicals_formed": "CC(=O)Oc1[c]ccnc1P(C)(C)=O + hydrogen atom ([H])", "enthalpy_of_homolysis_kj_per_mol": 478}
{"bond": "C-H", "radicals_formed": "CC(=O)Oc1c[c]cnc1P(C)(C)=O + hydrogen atom ([H])", "enthalpy_of_homolysis_kj_per_mol": 474}
{"bond": "C-H", "radicals_formed": "CC(=O)Oc1cc[c]nc1P(C)(C)=O + hydrogen atom ([H])", "enthalpy_of_homolysis_kj_per_mol": 453}
{"bond": "C-H", "radicals_formed": "[CH2]P(C)(=O)c1ncccc1OC(C)=O + hydrogen atom ([H])", "enthalpy_of_homolysis_kj_per_mol": 433}

CC(=O)Oc1cccnc1[N+](=O)[O-]:

{"bond": "C-C", "radicals_formed": "methyl radical ([CH3]) + O=[C]Oc1cccnc1[N+](=O)[O-]", "enthalpy_of_homolysis_kj_per_mol": 407}
{"bond": "C-O", "radicals_formed": "acetyl radical (C[C]=O) + [O]c1cccnc1[N+](=O)[O-]", "enthalpy_of_homolysis_kj_per_mol": 332}
{"bond": "C-O", "radicals_formed": "CC([O])=O + O=[N+]([O-])c1[c]cccn1", "enthalpy_of_homolysis_kj_per_mol": 414}
{"bond": "C-H", "radicals_formed": "[CH2]C(=O)Oc1cccnc1[N+](=O)[O-] + hydrogen atom ([H])", "enthalpy_of_homolysis_kj_per_mol": 414}
{"bond": "C-H", "radicals_formed": "CC(=O)Oc1[c]ccnc1[N+](=O)[O-] + hydrogen atom ([H])", "enthalpy_of_homolysis_kj_per_mol": 482}
{"bond": "C-H", "radicals_formed": "CC(=O)Oc1c[c]cnc1[N+](=O)[O-] + hydrogen atom ([H])", "enthalpy_of_homolysis_kj_per_mol": 478}
{"bond": "C-H", "radicals_formed": "CC(=O)Oc1cc[c]nc1[N+](=O)[O-] + hydrogen atom ([H])", "enthalpy_of_homolysis_kj_per_mol": 459}
{"bond": "C-N", "radicals_formed": "CC(=O)Oc1[c]nccc1 + O=[N+][O-]", "enthalpy_of_homolysis_kj_per_mol": 269}

CC(=O)Oc1ncccc1-c1ccccc1:

{"bond": "C-C", "radicals_formed": "methyl radical ([CH3]) + O=[C]Oc1ncccc1-c1ccccc1", "enthalpy_of_homolysis_kj_per_mol": 392}
{"bond": "C-O", "radicals_formed": "acetyl radical (C[C]=O) + [O]c1ncccc1-c1ccccc1", "enthalpy_of_homolysis_kj_per_mol": 331}
{"bond": "C-O", "radicals_formed": "CC([O])=O + [c]1ncccc1-c1ccccc1", "enthalpy_of_homolysis_kj_per_mol": 410}
{"bond": "C-C", "radicals_formed": "CC(=O)Oc1[c]cccn1 + phenyl radical ([c]1ccccc1)", "enthalpy_of_homolysis_kj_per_mol": 500}
{"bond": "C-H", "radicals_formed": "[CH2]C(=O)Oc1ncccc1-c1ccccc1 + hydrogen atom ([H])", "enthalpy_of_homolysis_kj_per_mol": 414}
{"bond": "C-H", "radicals_formed": "CC(=O)Oc1n[c]ccc1-c1ccccc1 + hydrogen atom ([H])", "enthalpy_of_homolysis_kj_per_mol": 454}
{"bond": "C-H", "radicals_formed": "CC(=O)Oc1nc[c]cc1-c1ccccc1 + hydrogen atom ([H])", "enthalpy_of_homolysis_kj_per_mol": 477}
{"bond": "C-H", "radicals_formed": "CC(=O)Oc1ncc[c]c1-c1ccccc1 + hydrogen atom ([H])", "enthalpy_of_homolysis_kj_per_mol": 473}
{"bond": "C-H", "radicals_formed": "CC(=O)Oc1ncccc1-c1[c]cccc1 + hydrogen atom ([H])", "enthalpy_of_homolysis_kj_per_mol": 473}
{"bond": "C-H", "radicals_formed": "CC(=O)Oc1ncccc1-c1c[c]ccc1 + hydrogen atom ([H])", "enthalpy_of_homolysis_kj_per_mol": 471}
{"bond": "C-H", "radicals_formed": "CC(=O)Oc1ncccc1-c1cc[c]cc1 + hydrogen atom ([H])", "enthalpy_of_homolysis_kj_per_mol": 473}